## Computed enthalpies of isomers (gas phase, 298.15 K)

### C6H9F2NO2 (±0.02 eV)

| isomer | ΔH relative to the lowest isomer listed (eV) |
| --- | --- |
| CC/C=N/OC(=O)CC(F)F | 1.888 |
| CO/C(CC=O)=N/CC(F)F | 1.434 |
| CC(=O)N/C=C\OCC(F)F | 1.053 |
| NCCC(=O)C(=O)CC(F)F | 0.901 |
| NCCC(=O)/C=C(\O)C(F)F | 0.861 |
| CN(CC(F)F)C(=O)CC=O | 0.725 |
| CC(=O)NCC(=O)CC(F)F | 0.070 |
| CC(=O)CNC(=O)CC(F)F | 0.000 |

### C11H9F3OS (±0.011 eV)

| isomer | ΔH relative to the lowest isomer listed (eV) |
| --- | --- |
| O=C(/C=C/S)Cc1ccc(C(F)(F)F)cc1 | 0.085 |
| O=C(/C=C\S)Cc1ccc(C(F)(F)F)cc1 | 0.000 |

### C10H11F (±0.02 eV)

| isomer | ΔH relative to the lowest isomer listed (eV) |
| --- | --- |
| C=CCCc1cccc(F)c1 | 0.180 |
| C=Cc1cccc(CCF)c1 | 0.098 |
| Cc1cccc(/C=C/CF)c1 | 0.056 |
| C=C(C)Cc1cccc(F)c1 | 0.018 |
| CC/C=C/c1cccc(F)c1 | 0.000 |

### C16H16N6O2 (±0.015 eV)

| isomer | ΔH relative to the lowest isomer listed (eV) |
| --- | --- |
| Cc1c(/C=N\O)cncc1[C@H](O)N(C)c1cccc2nncnc12 | 0.084 |
| Cc1c(/C=N/O)cncc1[C@H](O)N(C)c1cccc2nncnc12 | 0.000 |

### C5H11N2OP (±0.018 eV)

| isomer | ΔH relative to the lowest isomer listed (eV) |
| --- | --- |
| CP(C)/C=N/CC(N)=O | 0.062 |
| CP(C)C/N=C/C(N)=O | 0.000 |

### C13H12N6S (±0.04 eV)

| isomer | ΔH relative to the lowest isomer listed (eV) |
| --- | --- |
| CSc1cncnc1CNc1ccc2cnnnc2c1 | 1.944 |
| c1cc(CNc2ncc3c4c(cnc3n2)NCC4)ns1 | 0.000 |

### C16H28BrNO3S (±0.014 eV)

| isomer | ΔH relative to the lowest isomer listed (eV) |
| --- | --- |
| CC(C)(C)[C@H]1C[C@@](Br)([C@H](O)[C@]23CSCCC[C@H]2CCO3)NO1 | 0.079 |
| CC(C)(C)[C@H]1C[C@](Br)([C@@H](O)[C@]23CSCCC[C@H]2CCO3)NO1 | 0.042 |
| CC(C)(C)[C@H]1C[C@](Br)([C@H](O)[C@@]23CSCCC[C@@H]2CCO3)NO1 | 0.009 |
| CC(C)(C)[C@H]1C[C@@](Br)([C@H](O)[C@@]23CSCCC[C@H]2CCO3)NO1 | 0.000 |

### C6H6FNO4 (±0.01 eV)

| isomer | ΔH relative to the lowest isomer listed (eV) |
| --- | --- |
| CC(=O)O[C@H]1C(=O)NC(=O)[C@H]1F | 0.124 |
| CC(=O)O[C@H]1C(=O)NC(=O)[C@@H]1F | 0.000 |